Computed enthalpies of isomers (isolated molecules, 298.15 K):

C7H9N3S (±2 kJ/mol)

| isomer | relative enthalpy (kJ/mol) |
| --- | --- |
| c1nnc2c(n1)CCSCC2 | 152.0 |
| CSc1[nH]c(C#N)cc1CN | 99.9 |
| CSc1cnc2c(n1)NCC2 | 68.7 |
| NC(=S)Nc1ccc(N)cc1 | 0.0 |
| c1nnc2c(n1)SCCCC2 | 159.6 |
| CNC(=S)Nc1ccncc1 | 53.8 |

C7H13ClO2S (±2 kJ/mol)

| isomer | relative enthalpy (kJ/mol) |
| --- | --- |
| C=CC[C@H](Cl)CCS(C)(=O)=O | 108.3 |
| CS(=O)(=O)[C@H](Cl)CC1CCC1 | 141.5 |
| CC(=O)C[C@H](Cl)CC[S@@](C)=O | 90.4 |
| CSCC(=O)O[C@H](C)CCCl | 0.0 |
| CS(=O)(=O)[C@H]1CCC[C@H](Cl)C1 | 18.1 |
| C=C(C)[C@H](Cl)CCS(C)(=O)=O | 97.7 |

C10H10F3N (±1 kJ/mol)

| isomer | relative enthalpy (kJ/mol) |
| --- | --- |
| NCc1cccc(/C=C/C(F)(F)F)c1 | 0.0 |
| NCc1cccc(/C=C\C(F)(F)F)c1 | 17.0 |

C7H11NS (±0.8 kJ/mol)

| isomer | relative enthalpy (kJ/mol) |
| --- | --- |
| S/N=C\C=C\C1CCC1 | 3.5 |
| S/N=C/C=C/C1CCC1 | 0.0 |
| S/N=C\C=C/C1CCC1 | 11.0 |
| S/N=C/C=C\C1CCC1 | 7.2 |